Acidities (calculated, isolated molecules, 298.15 K, machine-learned potential, ±0.6 kcal/mol):

CC(=O)Oc1c[nH]c(O)n1:

ion formed	atom	deprotonation enthalpy (kcal/mol)
CC(=O)Oc1c[nH]c([O-])n1	O	336.0
CC(=O)Oc1c[n-]c(O)n1	N	339.1
[CH2-]C(=O)Oc1c[nH]c(O)n1	C	366.0

CC(=O)Oc1c[nH]c(OC(C)=O)n1:

ion formed	atom	deprotonation enthalpy (kcal/mol)
CC(=O)Oc1c[n-]c(OC(C)=O)n1	N	331.8
[CH2-]C(=O)Oc1nc(OC(C)=O)c[nH]1	C	350.4
[CH2-]C(=O)Oc1c[nH]c(OC(C)=O)n1	C	364.9

CC(=O)Oc1c[nH]c(S(C)(=O)=O)n1:

ion formed	atom	deprotonation enthalpy (kcal/mol)
CC(=O)Oc1c[n-]c(S(C)(=O)=O)n1	N	326.2
[CH2-]S(=O)(=O)c1nc(OC(C)=O)c[nH]1	C	355.2
[CH2-]C(=O)Oc1c[nH]c(S(C)(=O)=O)n1	C	356.5